Conformers, calculated (isolated molecules, atoms numbered as in the SMILES, hydrogens last, machine-learned potential, ±0.1 kcal/mol):

N#C/C(C[C@@H]1CO1)=N\O:

| conformer | shape | energy above the lowest (kcal/mol) |
| --- | --- | --- |
| 1 | C2-C3-C4-C5 65°; C3-C4-C5-C6 -88°; C3-N8-O9-H15 180° | 0.00 |
| 2 | C2-C3-C4-C5 61°; C3-C4-C5-C6 144°; C3-N8-O9-H15 -179° | 0.57 |
| 3 | C2-C3-C4-C5 -63°; C3-C4-C5-C6 -93°; C3-N8-O9-H15 -180° | 0.63 |
| 4 | C2-C3-C4-C5 -70°; C3-C4-C5-C6 146°; C3-N8-O9-H15 -179° | 1.21 |
| 5 | C2-C3-C4-C5 81°; C3-C4-C5-C6 38°; C3-N8-O9-H15 179° | 1.25 |

C[Si](C)(C)CC(=O)OCC(F)(F)F:

| conformer | shape | energy above the lowest (kcal/mol) |
| --- | --- | --- |
| 1 | C1-Si2-C5-C6 -52°; Si2-C5-C6-O7 92°; C5-C6-O8-C9 175°; C6-O8-C9-C10 -101°; O8-C9-C10-F11 59° | 0.00 |
| 2 | C1-Si2-C5-C6 -55°; Si2-C5-C6-O7 89°; C5-C6-O8-C9 175°; C6-O8-C9-C10 -102°; O8-C9-C10-F11 180° | 0.02 |
| 3 | C1-Si2-C5-C6 55°; Si2-C5-C6-O7 84°; C5-C6-O8-C9 176°; C6-O8-C9-C10 -177°; O8-C9-C10-F11 -61° | 0.39 |
| 4 | C1-Si2-C5-C6 -172°; Si2-C5-C6-O7 -81°; C5-C6-O8-C9 -179°; C6-O8-C9-C10 -105°; O8-C9-C10-F11 60° | 0.81 |